Reaction thermochemistry (calculated, gas phase, 298.15 K, ±1.8 to 4 kJ/mol):

| reaction | ΔH (kJ/mol) | ΔG (kJ/mol) |
| --- | --- | --- |
| ClC1CSCS1 ⇌ C1=CSCS1 + Cl (hydrogen chloride) | 43.0 | -1.5 |
| ClC1CSCS1 + OO (hydrogen peroxide) ⇌ O=S1CSCC1Cl + O (water) | -214.3 | -208.0 |
| ClC1CSCS1 + O (water) ⇌ OC1CSCS1 + Cl (hydrogen chloride) | 0.5 | 3.4 |
| ClC1CSCS1 + OO (hydrogen peroxide) ⇌ O=S1CSC(Cl)C1 + O (water) | -208.5 | -203.8 |
| CCN=CCCN + C (methane) ⇌ C=NCC + CCCN | 40.9 | 31.5 |
| CCN=CCCN + C (methane) ⇌ CC=NCC + CCN (ethylamine) | 16.4 | 6.2 |
| CCN=CCCN + [H][H] (hydrogen) ⇌ CCNCCCN | -78.0 | -41.5 |
| CCN=CCCN + ClCl (chlorine) ⇌ CCN=CCC(N)Cl + Cl (hydrogen chloride) | -146.3 | -143.8 |
| COCC(N)CN + ClCl (chlorine) ⇌ COCC(N)C(N)Cl + Cl (hydrogen chloride) | -149.4 | -146.9 |
| COCC(N)CN + C (methane) ⇌ CCN (ethylamine) + COCCN | 27.2 | 17.1 |
| COCC(N)CN + ClCl (chlorine) ⇌ COC(Cl)C(N)CN + Cl (hydrogen chloride) | -145.8 | -143.2 |
| COCC(N)CN + C (methane) ⇌ CN (methylamine) + COCC(C)N | 20.4 | 11.4 |
| CC(=O)NCC(Br)CCN(C)C + C (methane) ⇌ CC(Br)CCN(C)C + CNC(C)=O (N-methylacetamide) | 28.5 | 12.9 |
| CC(=O)NCC(Br)CCN(C)C + Cl (hydrogen chloride) ⇌ CC(=O)NCC(Cl)CCN(C)C + Br (hydrogen bromide) | 12.4 | 10.1 |
| CC(=O)NCC(Br)CCN(C)C + C (methane) ⇌ CC (ethane) + CN(C)CCC(Br)CNC=O | 41.6 | 38.8 |
| CC(=O)NCC(Br)CCN(C)C + ClCl (chlorine) ⇌ CC(=O)NCC(Br)CCN(C)CCl + Cl (hydrogen chloride) | -142.8 | -140.1 |
| CC(=O)OC(CCC(=O)O)Oc1ccccc1 + C (methane) ⇌ CC (ethane) + O=COC(CCC(=O)O)Oc1ccccc1 | 44.2 | 42.3 |
| CC(=O)OC(CCC(=O)O)Oc1ccccc1 + CO (methanol) ⇌ COC(=O)CCC(OC(C)=O)Oc1ccccc1 + O (water) | -21.9 | -11.6 |
| CC(=O)OC(CCC(=O)O)Oc1ccccc1 + O (water) ⇌ CC(=O)O (acetic acid) + O=C(O)CCC(O)Oc1ccccc1 | 2.9 | -3.5 |
| CC(=O)OC(CCC(=O)O)Oc1ccccc1 ⇌ CCC(OC(C)=O)Oc1ccccc1 + O=C=O (carbon dioxide) | -29.3 | -74.8 |
| CCc1ccc(C(N)=O)nc1 + ClCl (chlorine) ⇌ CC(Cl)c1ccc(C(N)=O)nc1 + Cl (hydrogen chloride) | -122.7 | -118.9 |
| CCc1ccc(C(N)=O)nc1 + ClCl (chlorine) ⇌ CCc1cnc(C(N)=O)c(Cl)c1 + Cl (hydrogen chloride) | -95.4 | -93.0 |
| CCc1ccc(C(N)=O)nc1 + O[N+](=O)[O-] (nitric acid) ⇌ CCc1cnc(C(N)=O)cc1[N+](=O)[O-] + O (water) | -106.6 | -99.0 |